Bonds broken and formed (computed, isolated molecules, 298.15 K, bond dissociation enthalpies in kJ/mol, ±2 kJ/mol)

CN(C)CC(=S)B(O)O + CCl → C + CN(CCl)CC(=S)B(O)O
Broken: H-C in CN(C)CC(=S)B(O)O 398.0, C-Cl in CCl 349.7
Formed: H-C in C 438.0, C-Cl in CN(CCl)CC(=S)B(O)O 340.9
ΔH = 747.7 - 778.9 = -31.2 kJ/mol

NC(=O)COc1cccc(C(F)(F)F)c1 + C → COc1cccc(C(F)(F)F)c1 + CC(N)=O
Broken: O-C in NC(=O)COc1cccc(C(F)(F)F)c1 271.7, C-H in C 438.0
Formed: O-C in COc1cccc(C(F)(F)F)c1 280.8, C-H in CC(N)=O 412.2
ΔH = 709.7 - 693.0 = 16.7 kJ/mol